## Bonds broken and formed (calculated, gas phase, 298.15 K, bond dissociation enthalpies in kJ/mol, from a machine-learned potential, ±2 kJ/mol)

NC(=O)COc1cccc(Cc2ccccc2)c1 + F (hydrogen fluoride) -> Fc1ccccc1 (fluorobenzene) + Cc1cccc(OCC(N)=O)c1
Broken: C-C in NC(=O)COc1cccc(Cc2ccccc2)c1 382, F-H in F (hydrogen fluoride) 570
Formed: C-F in Fc1ccccc1 (fluorobenzene) 530, C-H in Cc1cccc(OCC(N)=O)c1 374
ΔH = 952 - 904 = 48 kJ/mol

NC(=O)COc1cccc(N)c1 + [H][H] (hydrogen) -> NC(=O)COc1ccccc1 + N (ammonia)
Broken: C-N in NC(=O)COc1cccc(N)c1 437, H-H in [H][H] (hydrogen) 435
Formed: C-H in NC(=O)COc1ccccc1 471, N-H in N (ammonia) 449
ΔH = 872 - 920 = -48 kJ/mol

NC(=O)c1cccc(OCBr)c1 + Cl (hydrogen chloride) -> NCl + O=Cc1cccc(OCBr)c1
Broken: N-C in NC(=O)c1cccc(OCBr)c1 412, Cl-H in Cl (hydrogen chloride) 431
Formed: N-Cl in NCl 256, C-H in O=Cc1cccc(OCBr)c1 382
ΔH = 843 - 638 = 205 kJ/mol